**Geometry and vibrations of N#C[C@H]1C[C@](/C=N/O)([N+](=O)[O-])C[C@@H](Cl)N1, C7H9ClN4O3, calculated (gas phase, Å, at the energy minimum)**

Harmonic vibrations (cm^-1): 39, 48, 80, 96, 103, 136, 150, 169, 229, 279, 302, 322, 338, 347, 384, 394, 414, 441, 494, 535, 555, 572, 609, 690, 773, 816, 827, 855, 896, 920, 946, 953, 993, 1021, 1033, 1093, 1150, 1162, 1178, 1193, 1262, 1284, 1290, 1304, 1325, 1359, 1364, 1379, 1401, 1420, 1444, 1462, 1478, 1488, 1610, 1697, 2301, 3000, 3003, 3079, 3095, 3140, 3148, 3158, 3526, 3833
Zero-point energy: 4.797 eV
Entropy at 298.15 K (vibrations below 60 cm^-1 counted as 60): 502.3 J/(mol K)
Rotational constants (GHz): 0.582, 0.407, 0.325

24
N#C[C@H]1C[C@](/C=N/O)([N+](=O)[O-])C[C@@H](Cl)N1 C7H9ClN4O3
H -0.759 0.315 -2.161
N 0.077 3.274 -2.698
H 0.977 1.413 0.085
C 1.432 -0.995 1.217
O 3.393 -0.815 2.178
N 0.103 -1.836 -0.601
H -2.432 1.729 -1.032
C -0.189 2.308 -2.122
C 0.679 0.608 -0.584
H -1.254 -1.253 1.596
H 4.146 -0.225 2.098
O 0.429 -1.783 -1.774
H -0.755 0.438 1.799
C -0.525 1.074 -1.404
C -2.070 0.128 0.159
C 0.329 -0.591 0.281
H 1.277 -1.855 1.863
N -1.655 1.342 -0.510
O -0.372 -2.812 -0.045
Cl -3.523 0.485 1.117
N 2.505 -0.315 1.236
C -0.958 -0.348 1.072
H 1.516 0.380 -1.236
H -2.370 -0.667 -0.533